Computed proton affinities (gas phase, 298.15 K, from a machine-learned potential, ±2 kJ/mol)

**C[Si](C)(C)C(=O)CCC(=O)Br**

ion formed: atom | proton affinity (kJ/mol)
C[Si](C)(C)C(=[OH+])CCC(=O)Br: O | 862

**O=S(=O)(Nc1ccoc1)c1cnsn1**

O=S(=O)(Nc1ccoc1)c1cns[nH+]1: N | 814
O=S(=O)(Nc1ccoc1)c1c[nH+]sn1: N | 805
O=S(=[OH+])(Nc1ccoc1)c1cnsn1: O | 788

**NCC1CCCC(CO)N1**

NCC1CCCC(CO)[NH2+]1: N | 998
[NH3+]CC1CCCC(CO)N1: N | 958